Computed conformers (gas phase, atoms numbered as in the SMILES, hydrogens last, machine-learned potential, ±0.4 kJ/mol)

c1ccc(C[C@@H]2CCCC[C@H]2C2CC2)cc1:

conformer: shape | energy above the lowest (kJ/mol)
1: C3-C4-C5-C6 -72°; C4-C5-C6-C7 -61°; C10-C11-C12-C13 -73°; C5 on C6 equatorial; C12 on C11 equatorial | 0.0
2: C3-C4-C5-C6 70°; C4-C5-C6-C7 -172°; C10-C11-C12-C13 -82°; C5 on C6 axial; C12 on C11 axial | 6.0
3: C3-C4-C5-C6 107°; C4-C5-C6-C7 -61°; C10-C11-C12-C13 59°; C5 on C6 equatorial; C12 on C11 equatorial | 7.3
4: C3-C4-C5-C6 107°; C4-C5-C6-C7 -62°; C10-C11-C12-C13 -83°; C5 on C6 axial; C12 on C11 axial | 7.7
5: C3-C4-C5-C6 57°; C4-C5-C6-C7 -153°; C10-C11-C12-C13 57°; C5 on C6 equatorial; C12 on C11 equatorial | 12.2

C1C[C@@H]([C@@H]2CO2)N=N1:

1: C2-C3-C4-C5 128° | 0.0
2: C2-C3-C4-C5 131° | 2.1
3: C2-C3-C4-C5 24° | 4.8
4: C2-C3-C4-C5 39° | 6.1
5: C2-C3-C4-C5 -88° | 6.7